Reaction enthalpies from bond strengths, calculated (isolated molecules, 298.15 K, bond dissociation enthalpies in kcal/mol, ±0.5 kcal/mol):

CC(CCN)OS(C)(=O)=O + hydrogen, [H][H] -> CCCCN + CS(=O)(=O)O
Broken: C-O in CC(CCN)OS(C)(=O)=O 92.0, H-H in hydrogen, [H][H] 104.1
Formed: C-H in CCCCN 98.3, O-H in CS(=O)(=O)O 108.0
ΔH = 196.1 - 206.3 = -10.2 kcal/mol